Conformers of FC(F)(F)[C@@H]1CC[C@H](c2ccco2)C1 (calculated, gas phase, atoms numbered as in the SMILES, hydrogens last, ±0.1 kcal/mol)

conformer	shape	relative energy (kcal/mol)
1	F1-C2-C5-C6 56°; C7-C8-C9-C10 -113°	0.00
2	F1-C2-C5-C6 60°; C7-C8-C9-C10 119°	0.62
3	F1-C2-C5-C6 -62°; C7-C8-C9-C10 124°	0.72
4	F1-C2-C5-C6 -62°; C7-C8-C9-C10 -115°	1.02
5	F1-C2-C5-C6 -62°; C7-C8-C9-C10 -53°	2.42